Distorted molecules, calculated positions (bohr), relaxed positions (bohr), forces (hartree/bohr, ±0.00018) and work on the way back, half of force times distance (hartree). Atoms in the order of the SMILES, hydrogens last

## C#C/C(O)=C\C(=O)CC(C)(C)C

atom,x (bohr),y (bohr),z (bohr),x0 (bohr),y0 (bohr),z0 (bohr),Fx (hartree/bohr),Fy (hartree/bohr),Fz (hartree/bohr),work (hartree)
C1,3.458,-5.724,-5.621,3.458,-5.724,-5.621,0.0246,-0.0570,-0.0048,0.0000
C2,2.502,-3.674,-5.331,2.502,-3.674,-5.331,-0.0004,0.0005,0.0002,0.0000
C3,1.546,-1.155,-5.316,1.546,-1.155,-5.316,-0.0001,0.0006,-0.0002,0.0000
O4,2.261,0.297,-7.315,2.261,0.297,-7.315,-0.0006,0.0003,0.0007,0.0000
C5,0.045,-0.130,-3.537,0.045,-0.130,-3.537,0.0004,-0.0002,-0.0001,0.0000
C6,-0.848,-1.507,-1.290,-0.848,-1.507,-1.290,-0.0004,0.0007,-0.0002,0.0000
O7,-0.314,-3.710,-0.889,-0.314,-3.710,-0.889,0.0003,-0.0009,0.0003,0.0000
C8,-2.469,-0.036,0.549,-2.469,-0.036,0.549,-0.0006,0.0001,0.0000,0.0000
C9,-0.963,1.219,2.711,-0.963,1.219,2.711,-0.0005,-0.0003,0.0004,0.0000
C10,-2.855,2.612,4.389,-2.855,2.612,4.389,0.0003,-0.0002,-0.0002,0.0000
C11,0.948,3.114,1.671,0.948,3.114,1.671,0.0005,0.0003,0.0002,0.0000
C12,0.406,-0.780,4.277,0.406,-0.780,4.277,0.0005,0.0007,0.0001,0.0000
H13,4.325,-7.747,-5.783,4.245,-7.564,-5.769,-0.0241,0.0561,0.0046,0.0061
H14,3.311,-0.706,-8.403,3.311,-0.706,-8.403,0.0005,-0.0004,-0.0005,0.0000
H15,-0.513,1.817,-3.794,-0.513,1.817,-3.794,-0.0001,0.0001,0.0000,0.0000
H16,-3.815,-1.366,1.368,-3.815,-1.366,1.368,0.0003,0.0002,-0.0001,0.0000
H17,-3.523,1.428,-0.457,-3.523,1.428,-0.457,0.0002,-0.0002,0.0000,0.0000
H18,-3.856,4.066,3.326,-3.856,4.066,3.326,-0.0001,0.0002,-0.0001,0.0000
H19,-1.884,3.523,5.962,-1.884,3.523,5.962,0.0001,0.0001,0.0002,0.0000
H20,-4.248,1.307,5.167,-4.248,1.307,5.167,-0.0001,-0.0001,0.0000,0.0000
H21,2.392,2.190,0.529,2.392,2.190,0.529,-0.0001,0.0000,0.0000,0.0000
H22,0.022,4.542,0.505,0.022,4.542,0.505,0.0000,0.0000,0.0001,0.0000
H23,1.897,4.083,3.224,1.897,4.083,3.224,-0.0001,-0.0002,-0.0003,0.0000
H24,1.405,0.120,5.841,1.405,0.120,5.841,-0.0003,-0.0002,-0.0002,0.0000
H25,-0.927,-2.142,5.057,-0.927,-2.142,5.057,-0.0002,-0.0002,0.0002,0.0000
H26,1.774,-1.820,3.148,1.774,-1.820,3.148,0.0002,-0.0002,-0.0001,0.0000

Sum of the work: 0.0061 hartree. Energy above the relaxed shape: 0.0068 hartree

## S[C@H]1N[C@H]1Cl

atom,x (bohr),y (bohr),z (bohr),x0 (bohr),y0 (bohr),z0 (bohr),Fx (hartree/bohr),Fy (hartree/bohr),Fz (hartree/bohr),work (hartree)
S1,2.013,1.074,-2.387,2.049,1.378,-2.479,0.0396,0.0563,-0.0673,0.0124
C2,0.468,0.617,0.240,0.664,0.729,0.514,0.0998,0.1093,0.1152,0.0317
N3,-2.057,0.631,0.665,-2.089,0.394,0.807,-0.0125,-0.0232,0.0567,0.0070
C4,-0.188,-1.724,0.951,-0.452,-1.792,0.943,-0.0764,-0.0736,-0.0508,0.0128
Cl5,-0.556,-4.144,-1.754,-0.458,-4.028,-1.501,0.0053,0.0265,0.0402,0.0069
H6,1.964,3.745,-2.204,1.958,3.891,-2.210,0.0018,-0.0319,-0.0056,-0.0023
H7,1.636,1.806,2.547,1.564,1.664,2.091,-0.0236,-0.0288,-0.0646,0.0176
H8,-2.796,0.545,-0.974,-2.917,0.471,-0.923,-0.0387,-0.0105,-0.0581,0.0012
H9,-0.272,-2.474,2.731,-0.315,-2.707,2.759,0.0046,-0.0241,0.0343,0.0032

Sum of the work: 0.0904 hartree. Energy above the relaxed shape: 0.1138 hartree

## COC(=O)CC(=O)OCF

atom,x (bohr),y (bohr),z (bohr),x0 (bohr),y0 (bohr),z0 (bohr),Fx (hartree/bohr),Fy (hartree/bohr),Fz (hartree/bohr),work (hartree)
C1,-3.954,2.092,4.450,-3.954,2.092,4.450,0.0016,0.0024,-0.0014,0.0000
O2,-3.669,1.581,1.801,-3.669,1.581,1.801,-0.0003,0.0037,-0.0060,0.0000
C3,-1.284,1.167,1.074,-1.284,1.167,1.074,0.0063,-0.0298,0.0353,0.0000
O4,0.507,1.193,2.471,0.507,1.193,2.471,0.0072,0.0155,0.0134,0.0000
C5,-1.000,0.190,-1.449,-1.167,0.704,-1.742,-0.0619,0.1561,-0.0695,0.0555
C6,1.470,0.001,-2.521,1.470,0.001,-2.521,0.0389,-0.0353,0.0092,0.0000
O7,2.934,1.358,-3.581,2.934,1.358,-3.581,-0.0154,0.0038,0.0024,0.0000
O8,1.979,-2.419,-1.833,1.979,-2.419,-1.833,0.0305,-0.0196,-0.0077,0.0000
C9,4.431,-3.262,-2.365,4.431,-3.262,-2.365,0.0001,-0.0036,0.0002,0.0000
F10,4.521,-4.130,-4.792,4.521,-4.130,-4.792,0.0005,-0.0003,-0.0010,0.0000
H11,-2.842,3.735,4.978,-2.842,3.735,4.978,-0.0005,-0.0001,0.0003,0.0000
H12,-5.951,2.442,4.727,-5.951,2.442,4.727,0.0000,-0.0001,-0.0004,0.0000
H13,-3.335,0.475,5.550,-3.335,0.475,5.550,0.0004,-0.0008,0.0001,0.0000
H14,-2.489,-0.796,-2.227,-2.489,-0.796,-2.227,-0.0233,-0.0373,-0.0093,0.0000
H15,-1.723,2.422,-2.722,-1.723,2.422,-2.722,0.0150,-0.0544,0.0340,0.0000
H16,4.789,-4.831,-1.098,4.789,-4.831,-1.098,0.0008,-0.0004,0.0004,0.0000
H17,5.780,-1.730,-2.172,5.780,-1.730,-2.172,0.0002,0.0001,0.0001,0.0000

Sum of the work: 0.0555 hartree. Energy above the relaxed shape: 0.0712 hartree

## CC[C@H](Cl)CC[S@](C)=O

atom,x (bohr),y (bohr),z (bohr),x0 (bohr),y0 (bohr),z0 (bohr),Fx (hartree/bohr),Fy (hartree/bohr),Fz (hartree/bohr),work (hartree)
C1,-4.080,4.566,-2.628,-4.080,4.566,-2.628,-0.0003,-0.0001,0.0005,0.0000
C2,-3.903,1.959,-1.435,-3.903,1.959,-1.435,0.0000,0.0002,0.0001,0.0000
C3,-1.227,0.956,-1.219,-1.227,0.956,-1.219,0.0000,-0.0002,0.0001,0.0000
Cl4,0.123,0.585,-4.331,0.123,0.585,-4.331,-0.0001,0.0000,-0.0002,0.0000
C5,-1.124,-1.551,0.171,-1.124,-1.551,0.171,-0.0002,-0.0016,-0.0009,0.0000
C6,1.509,-2.653,0.496,1.509,-2.653,0.496,-0.0064,0.0040,-0.0018,0.0000
S7,3.412,-0.573,2.423,3.412,-0.573,2.423,-0.0091,-0.0027,-0.0057,0.0000
C8,5.886,-2.797,2.645,6.025,-2.705,2.765,0.0523,0.0491,0.0527,0.0091
O9,2.127,-0.426,4.912,2.127,-0.426,4.912,0.0024,-0.0005,-0.0007,0.0000
H10,-2.941,5.926,-1.581,-2.941,5.926,-1.581,0.0001,0.0001,0.0001,0.0000
H11,-3.413,4.536,-4.570,-3.413,4.536,-4.570,0.0002,0.0000,-0.0004,0.0000
H12,-6.026,5.234,-2.625,-6.026,5.234,-2.625,0.0001,-0.0001,0.0000,0.0000
H13,-4.669,2.015,0.483,-4.669,2.015,0.483,0.0001,0.0000,-0.0001,0.0000
H14,-5.032,0.598,-2.498,-5.032,0.598,-2.498,-0.0002,-0.0002,-0.0001,0.0000
H15,-0.023,2.349,-0.298,-0.023,2.349,-0.298,0.0001,0.0001,0.0000,0.0000
H16,-1.944,-1.260,2.042,-1.944,-1.260,2.042,-0.0001,0.0000,0.0000,0.0000
H17,-2.303,-2.919,-0.825,-2.303,-2.919,-0.825,-0.0005,0.0003,-0.0001,0.0000
H18,1.421,-4.459,1.486,1.421,-4.459,1.486,0.0001,0.0007,0.0001,0.0000
H19,2.469,-2.888,-1.313,2.469,-2.888,-1.313,0.0001,0.0001,0.0004,0.0000
H20,6.842,-3.082,0.915,6.842,-3.082,0.915,0.0038,-0.0069,-0.0215,0.0000
H21,5.350,-4.433,3.653,5.350,-4.433,3.653,-0.0107,-0.0210,0.0048,0.0000
H22,7.404,-1.776,3.972,7.404,-1.776,3.972,-0.0316,-0.0215,-0.0275,0.0000

Sum of the work: 0.0091 hartree. Energy above the relaxed shape: 0.0099 hartree

## C/C=C/C=C\C=C\S(C)(=O)=O

atom,x (bohr),y (bohr),z (bohr),x0 (bohr),y0 (bohr),z0 (bohr),Fx (hartree/bohr),Fy (hartree/bohr),Fz (hartree/bohr),work (hartree)
C1,4.349,7.242,0.268,4.041,7.419,0.284,-0.4011,0.1307,-0.0190,0.0732
C2,3.075,5.945,-1.678,3.077,5.682,-1.715,-0.0614,-0.1519,-0.0646,0.0211
C3,1.804,3.504,-1.512,1.730,3.581,-1.263,0.0093,0.0607,0.0624,0.0098
C4,0.707,1.736,-3.182,0.834,1.958,-3.275,0.1448,0.2216,-0.1477,0.0407
C5,-0.496,-0.218,-3.194,-0.515,-0.194,-3.009,-0.0643,-0.0738,0.0839,0.0075
C6,-1.419,-1.065,-0.951,-1.287,-1.264,-0.616,-0.0350,-0.1085,0.1776,0.0382
C7,-2.706,-3.578,-0.616,-2.649,-3.390,-0.422,0.1018,0.2193,0.2337,0.0462
S8,-3.735,-4.473,2.641,-3.606,-4.490,2.542,0.0771,-0.1247,-0.2087,0.0164
C9,-2.102,-7.238,2.869,-1.854,-7.305,2.936,0.1162,0.0755,0.1259,0.0161
O10,-6.036,-5.474,2.228,-6.222,-5.177,2.370,-0.1630,-0.0213,-0.0008,0.0119
O11,-2.863,-2.916,4.357,-2.772,-2.728,4.427,0.0532,0.1494,0.1489,0.0217
H12,2.926,9.321,-0.033,3.319,9.328,0.007,0.0687,-0.0374,0.0112,0.0136
H13,5.901,7.002,0.243,6.098,7.541,0.223,0.3714,-0.0198,-0.0139,0.0314
H14,3.648,6.831,1.991,3.483,6.778,2.156,-0.0233,-0.0257,0.0585,0.0074
H15,3.287,6.146,-3.685,3.507,6.166,-3.663,0.0150,0.0264,-0.0087,0.0018
H16,1.240,2.995,0.338,1.291,3.090,0.674,0.0070,-0.0010,0.0314,0.0054
H17,1.336,2.608,-5.274,1.303,2.555,-5.177,-0.0163,-0.0300,0.0402,0.0030
H18,-1.101,-1.441,-4.380,-1.074,-1.211,-4.695,-0.0259,-0.0613,-0.1123,0.0103
H19,-0.733,-0.236,1.247,-0.769,-0.323,1.124,-0.0242,-0.0162,-0.0730,0.0056
H20,-3.072,-4.217,-2.110,-3.318,-4.474,-2.022,-0.0705,-0.1212,-0.2141,0.0148
H21,-1.984,-8.465,1.593,-2.313,-8.599,1.411,-0.0133,-0.0917,-0.1229,0.0195
H22,0.154,-6.862,3.173,0.148,-6.852,2.964,-0.0503,0.0014,-0.0056,0.0007
H23,-2.471,-8.264,4.564,-2.447,-8.092,4.741,-0.0158,-0.0005,0.0178,0.0013

Sum of the work: 0.4177 hartree. Energy above the relaxed shape: 0.4165 hartree

## FCC(=S)Oc1ccccc1

atom,x (bohr),y (bohr),z (bohr),x0 (bohr),y0 (bohr),z0 (bohr),Fx (hartree/bohr),Fy (hartree/bohr),Fz (hartree/bohr),work (hartree)
F1,2.383,1.582,6.122,2.376,1.369,6.694,0.1758,-0.0786,0.0489,0.0217
C2,0.094,1.916,6.145,-0.052,2.108,6.137,-0.1372,0.0952,-0.0778,0.0195
C3,-0.514,1.818,3.221,-0.667,1.781,3.371,-0.0557,-0.0155,0.0604,0.0091
S4,-3.113,3.002,2.221,-2.948,3.325,2.030,-0.0094,0.0188,-0.0168,0.0039
O5,0.746,-0.025,2.130,0.813,0.029,2.327,0.0698,0.0579,0.1853,0.0222
C6,0.488,-0.420,-0.093,0.470,-0.522,-0.237,-0.0567,-0.0448,-0.2375,0.0199
C7,-1.179,-2.376,-0.551,-1.099,-2.506,-0.898,0.0543,0.0619,-0.2039,0.0335
C8,-1.600,-3.161,-3.353,-1.336,-3.123,-3.442,0.1171,0.0939,0.0169,0.0165
C9,0.183,-2.052,-5.286,-0.014,-1.765,-5.262,-0.0465,-0.0054,0.1249,0.0053
C10,1.866,-0.089,-4.419,1.557,0.216,-4.545,-0.0878,-0.0807,-0.0165,0.0023
C11,1.590,1.149,-2.343,1.813,0.850,-2.010,-0.0182,-0.0480,0.1619,0.0321
H12,-1.530,1.061,7.263,-1.354,0.947,7.235,0.0373,-0.0065,-0.0043,0.0037
H13,0.132,3.985,6.306,-0.291,4.081,6.649,-0.0358,0.0043,0.0182,0.0109
H14,-1.828,-3.623,0.532,-2.110,-3.526,0.550,-0.0537,-0.0878,0.1076,0.0043
H15,-2.569,-4.700,-3.925,-2.554,-4.664,-3.994,-0.0420,-0.0442,-0.0100,-0.0008
H16,-0.354,-2.059,-7.137,-0.208,-2.250,-7.237,-0.0016,-0.0147,-0.0510,0.0038
H17,2.659,0.844,-5.726,2.588,1.270,-5.958,0.0730,0.0614,-0.1032,0.0225
H18,2.849,2.452,-1.567,3.019,2.382,-1.405,0.0174,0.0328,-0.0030,0.0001

Sum of the work: 0.2304 hartree. Energy above the relaxed shape: 0.2362 hartree